## Calculated geometry (gas phase, Å, at the energy minimum)

20
C7H9NO2S
H -2.619 1.425 0.524
H -1.310 2.024 1.545
C -0.808 2.091 -0.554
C 0.492 1.339 -0.593
C 1.370 -2.280 -0.595
H 0.412 -2.683 -0.278
H 1.367 1.642 -1.149
H 2.166 -2.999 -0.411
C -0.921 0.049 0.805
H -0.667 3.163 -0.434
C 0.430 0.228 0.141
C -1.705 -0.985 0.118
C -1.540 1.460 0.643
H -1.349 1.939 -1.491
O 1.741 -1.259 1.763
S 1.775 -0.869 0.384
H 1.350 -1.988 -1.641
O 2.942 -0.258 -0.176
N -2.304 -1.796 -0.449
H -0.820 -0.245 1.849

Structure: CS(=O)(=O)C1=CCC[C@H]1C#N

26
C8H12F3O2P
F -3.661 0.618 1.243
H 3.075 -1.625 -2.243
H -0.035 -1.425 -1.533
C 0.296 -0.577 -2.133
C -3.141 -0.618 1.240
H 2.329 0.501 0.855
H -1.057 0.280 2.197
H -0.527 0.124 -2.259
C 0.635 1.893 0.569
H 3.779 -0.959 -0.770
H 2.343 -2.001 -0.665
C 2.842 -1.232 -1.253
C -0.854 1.541 0.442
F -3.051 -0.991 2.520
C 1.366 0.562 0.347
H 0.567 -0.941 -3.125
H -1.135 1.435 -0.605
F -3.986 -1.423 0.628
O 0.642 -1.648 1.081
C 0.419 -0.482 0.876
H -1.508 2.281 0.894
O -1.966 -0.676 0.602
H 0.940 2.659 -0.140
P 1.792 0.255 -1.457
H 0.843 2.267 1.573
C -0.947 0.181 1.114

Structure: CP(C)[C@H]1CC[C@@H](OC(F)(F)F)C1=O

21
C8H12S
H 1.196 0.831 1.503
C -0.983 0.523 -1.223
C 1.046 -0.658 -0.799
H -0.278 1.734 1.205
H -1.587 -2.181 1.489
H 0.072 1.534 -2.860
H 2.373 0.565 -1.956
C 0.215 1.300 -1.804
S 2.119 -1.951 -0.299
H -0.887 -1.572 -0.590
H -1.561 0.083 -2.034
H -1.658 1.157 -0.651
C 0.121 0.839 1.687
C 1.380 0.379 -1.572
C -0.401 -0.622 -0.356
C -0.517 -0.399 1.132
H -0.050 0.922 2.758
C -1.142 -1.289 1.909
H 0.374 2.252 -1.291
H 1.397 -2.305 0.772
H -1.229 -1.142 2.977

Structure: C=C(C)[C@H]1CCC=C1S

26
C11H11NO3
H -1.513 -4.290 -3.694
C 0.872 0.724 0.653
C -1.618 -3.264 -3.366
O 0.422 1.032 3.620
H 0.009 -3.373 -1.967
C -0.016 -0.888 -0.963
C -2.728 -1.288 -3.548
H 3.384 1.447 4.012
H 2.747 3.041 4.402
C -0.108 0.315 -0.381
N -2.591 -2.559 -3.943
O 1.807 0.037 0.996
H 0.794 -1.532 -0.637
H -2.098 0.352 -2.333
C -0.912 -1.426 -1.986
C 1.380 1.731 3.419
H 2.234 1.619 5.355
H 0.740 2.852 0.479
H -3.520 -0.727 -4.027
C 0.625 2.096 1.255
C 2.506 1.982 4.371
C -0.763 -2.750 -2.398
C -1.928 -0.684 -2.591
H -0.897 1.014 -0.630
O 1.567 2.406 2.259
H -0.394 2.135 1.644

Structure: CC(=O)OCC(=O)/C=C/c1ccncc1